# Calculated geometry (isolated molecules, Å, at the energy minimum)

18
C6H7FN2O2
C 0.956 1.943 -0.232
C -0.880 -0.561 -0.279
C 2.059 2.949 -0.040
C -1.157 -1.904 0.096
F -3.497 -2.123 0.157
H 2.007 0.602 0.947
N -0.223 -2.428 0.846
O -0.034 2.145 -0.898
H -2.404 -2.860 -1.350
C 0.315 -0.336 0.322
H 2.847 2.755 -0.767
N 1.175 0.735 0.399
H -2.257 -3.713 0.209
H 2.490 2.898 0.958
C -2.333 -2.740 -0.270
H 1.657 3.940 -0.219
H -1.459 0.119 -0.870
O 0.739 -1.419 0.990

Structure: CC(=O)Nc1cc(CF)no1